**Enthalpies of isomers (calculated, gas phase, 298.15 K)**

C5H12N2O2 (±0.008 eV):

isomer	relative enthalpy (eV)
CO/C(CCO)=N\CN	0.132
CO/C(CCO)=N/CN	0.000

C13H21N7S2 (±0.014 eV):

isomer	relative enthalpy (eV)
CC[C@H]1CNC[C@@H](S)[C@@]1(CCn1nccn1)Nc1ncsn1	0.000
CC[C@H]1CNC[C@H](S)[C@]1(CCn1nccn1)Nc1ncsn1	0.066
CC[C@H]1CNC[C@H](S)[C@@]1(CCn1nccn1)Nc1ncsn1	0.071
CC[C@H]1CNC[C@@H](S)[C@]1(CCn1nccn1)Nc1ncsn1	0.071

C12H19NO5S (±0.013 eV):

isomer	relative enthalpy (eV)
O=C[C@]1([C@@H](NO)O[C@@H]2C[C@@H](C(=O)O)C2)CCCSC1	0.000
O=C[C@]1([C@@H](NO)O[C@@H]2C[C@H](C(=O)O)C2)CCCSC1	0.014
O=C[C@]1([C@H](NO)O[C@@H]2C[C@@H](C(=O)O)C2)CCCSC1	0.162
O=C[C@]1([C@H](NO)O[C@@H]2C[C@H](C(=O)O)C2)CCCSC1	0.046

C7H13FO2 (±0.009 eV):

isomer	relative enthalpy (eV)
C=C(C)C[C@H](O)[C@H](O)CF	0.000
C=C(C)C[C@H](O)[C@@H](O)CF	0.033

C14H20N2O2S2 (±0.04 eV):

isomer	relative enthalpy (eV)
COC(=O)[C@H]1Cc2cc(CS)ccc2S[C@@H]1N(C)CN	0.000
CC(=O)c1c(OCC2SCCCS2)ccnc1N(C)C	0.797
O=C(CCSc1nnco1)[C@H]1CCCC[C@H]2CSC[C@@H]21	0.807
CN1CSC[C@H]1Nc1cc(C(=O)CCCO)ccc1S	0.383
O=S(=O)(Nc1ccccc1)[C@]12CCCCC[C@H]1NCS2	0.049

C7H9ClO3 (±0.009 eV):

isomer	relative enthalpy (eV)
CC(=O)OCC(=O)/C=C\CCl	0.060
CC(=O)OCC(=O)/C=C/CCl	0.000

C7H11BO4 (±0.01 eV):

isomer	relative enthalpy (eV)
O=C1OC[C@H](C2CC2)[C@@H]1B(O)O	0.045
O=C1OC[C@H](C2CC2)[C@H]1B(O)O	0.000

C3H9NO3S2 (±0.018 eV):

isomer	relative enthalpy (eV)
CSCNS(=O)(=O)CO	0.258
COCS(=O)(=O)NCS	0.741
CSCS(=O)(=O)NCO	0.000
O=S(=O)(CS)NCCO	0.144
COCNS(=O)(=O)CS	0.429
O=S(=O)(CCO)NCS	0.110